Bonds broken and formed (calculated, isolated molecules, 298.15 K, bond dissociation enthalpies in kJ/mol, ±3 kJ/mol)

COc1ccc2ccc(SC)cc2n1 + ClCl -> COc1ccc2ccc(SCCl)cc2n1 + Cl
Broken: C-H in COc1ccc2ccc(SC)cc2n1 394.9, Cl-Cl in ClCl 242.0
Formed: C-Cl in COc1ccc2ccc(SCCl)cc2n1 312.2, H-Cl in Cl 431.1
ΔH = 636.9 - 743.3 = -106.4 kJ/mol

COc1ccc2ccc([N+](=O)[O-])nc2c1 + C -> C[N+](=O)[O-] + COc1ccc2cccnc2c1
Broken: N-C in COc1ccc2ccc([N+](=O)[O-])nc2c1 276.2, C-H in C 438.0
Formed: N-C in C[N+](=O)[O-] 253.2, C-H in COc1ccc2cccnc2c1 443.9
ΔH = 714.2 - 697.1 = 17.1 kJ/mol